**Calculated conformers (isolated molecules, atoms numbered as in the SMILES, hydrogens last, from a machine-learned potential, ±0.004 eV)**

**N#Cc1cc2c([nH]1)C[C@H](S)[C@H]1CCCC[C@H]1C2**

conformer	shape	relative energy (eV)
1	C8-C9-S10-H23 -67°; C9 on C11 axial; C17 on C16 equatorial	0.000
2	C8-C9-S10-H23 -69°; C9 on C11 axial; C17 on C16 equatorial	0.117
3	C8-C9-S10-H23 -59°	0.160
4	C8-C9-S10-H23 -61°	0.166
5	C8-C9-S10-H23 61°	0.178

**N#Cc1cc2c([nH]1)C[C@H](S)[C@H]1CCCC[C@@H]1C2**

conformer	shape	relative energy (eV)
1	C8-C9-S10-H23 164°; C9 on C11 equatorial; C17 on C16 equatorial	0.000
2	C8-C9-S10-H23 -65°	0.113
3	C8-C9-S10-H23 73°	0.153
4	C8-C9-S10-H23 -177°	0.184